Distorted molecules: computed positions (Å), displacements from the relaxed shape (Å), forces (eV/Å, ±0.009) and work on the way back, half of force times distance (eV); atoms in the order of the SMILES, hydrogens last

# CC(=O)C[C@H]1COC(=O)[C@H]1C(=O)O

23
positions, displacements, forces, work
C 1.607 -0.472 -2.938 -0.010 0.004 -0.008 0.601 -1.566 0.905 0.010
C 0.631 -0.968 -1.895 0.015 -0.041 0.007 -0.519 0.379 -0.200 0.012
O 0.062 -2.045 -1.954 -0.009 -0.037 0.006 0.558 0.686 0.101 0.015
C 0.335 0.058 -0.792 0.021 0.005 -0.005 -0.946 -1.692 0.408 0.015
C -0.719 -0.506 0.191 0.011 -0.029 0.007 0.623 1.012 0.285 0.010
C -0.198 -1.666 1.022 -0.013 -0.039 -0.008 0.735 2.666 0.982 0.061
O 0.460 -0.965 2.176 -0.015 0.030 0.017 -0.399 0.252 -0.419 -0.003
C -0.024 0.305 2.332 -0.012 0.074 -0.007 1.130 -1.999 1.098 0.085
O 0.393 0.993 3.246 0.029 0.024 0.029 -0.710 0.038 -1.179 0.027
C -1.085 0.520 1.301 -0.014 -0.001 0.008 0.674 0.412 -0.861 0.008
C -1.236 1.984 0.871 -0.004 0.003 -0.024 0.498 -1.735 1.903 0.026
O -1.691 2.307 -0.150 0.026 0.018 0.009 -1.469 0.549 -3.506 0.030
O -0.896 2.868 1.756 -0.042 -0.013 -0.042 0.850 1.003 1.653 0.059
H 1.741 -1.219 -3.704 0.006 0.021 -0.012 0.037 -0.175 -0.198 0.001
H 2.565 -0.284 -2.447 -0.011 -0.007 0.004 -0.014 -0.021 -0.047 0.000
H 1.303 0.436 -3.365 0.017 -0.021 0.021 -0.611 1.288 -0.516 0.024
H 1.237 0.271 -0.253 -0.015 -0.019 0.020 0.684 0.306 0.175 0.006
H -0.046 0.955 -1.245 -0.016 -0.028 -0.004 -0.010 0.434 -0.236 0.006
H -1.586 -0.770 -0.352 0.025 0.021 0.016 -0.860 -0.350 -0.578 0.019
H -0.953 -2.267 1.429 0.027 -0.005 0.010 -1.092 -0.875 0.483 0.010
H 0.555 -2.235 0.563 0.001 0.000 0.038 0.836 -0.709 -0.561 0.010
H -2.015 0.223 1.758 0.010 -0.013 0.007 -0.517 -0.057 0.251 0.001
H -0.421 2.440 2.498 -0.010 0.016 -0.044 -0.081 0.150 0.059 0.000

Sum of the work: 0.432 eV. Energy above the relaxed shape: 0.430 eV

# C[Si](C)(C)C[C@H](N=O)C1CC1

28
positions, displacements, forces, work
C 1.390 -0.804 1.663 0.004 0.016 0.043 0.524 0.177 -2.100 0.043
Si 0.162 0.623 1.493 -0.097 -0.022 0.141 4.500 -0.487 -4.938 0.561
C -0.242 1.315 2.992 0.043 0.017 -0.023 -2.468 -2.212 3.676 0.114
C 1.184 1.977 0.417 0.029 -0.016 0.000 -3.420 -0.089 -0.833 0.049
C -1.283 0.145 0.508 0.026 -0.014 0.084 -0.695 2.377 -2.618 0.136
C -1.156 -0.119 -1.027 0.036 -0.007 0.043 -0.532 1.233 -0.700 0.029
N -2.594 -0.341 -1.580 -0.010 -0.005 -0.011 1.680 -3.074 3.532 0.020
O -2.968 0.452 -2.323 -0.034 -0.016 0.077 -1.290 3.232 -2.962 0.118
C -0.453 -1.369 -1.497 -0.035 -0.016 -0.073 -0.756 0.779 4.834 0.169
C 0.940 -1.210 -1.909 -0.054 0.013 0.017 4.884 -0.221 1.316 0.122
C -0.059 -1.621 -2.809 0.047 -0.022 0.066 -2.997 1.022 -7.574 0.332
H 1.761 -1.184 0.626 -0.003 0.035 -0.055 -0.810 0.688 1.770 0.035
H 0.822 -1.586 2.116 -0.038 0.037 -0.023 0.024 -0.963 0.548 0.025
H 2.294 -0.552 2.230 0.053 -0.018 -0.006 -0.359 -0.085 0.116 0.009
H 0.511 1.565 3.643 -0.063 -0.035 0.026 2.111 0.898 1.122 0.068
H -0.849 2.122 2.804 0.090 -0.043 -0.106 -1.579 2.029 -0.013 0.114
H -0.816 0.553 3.640 0.014 0.016 0.063 0.362 1.061 -1.070 0.023
H 1.963 2.301 1.031 -0.040 -0.059 0.032 1.459 0.631 0.780 0.035
H 0.491 2.886 0.205 -0.007 0.045 -0.015 1.125 -1.320 0.372 0.036
H 1.550 1.642 -0.579 0.010 0.002 -0.040 -0.162 0.018 0.830 0.017
H -2.025 1.004 0.606 -0.006 0.025 0.032 0.732 -0.884 -0.098 0.015
H -1.755 -0.672 0.882 -0.003 0.044 -0.029 -1.542 -2.549 1.452 0.075
H -0.772 0.812 -1.542 0.020 0.060 0.067 -0.241 -0.998 0.339 0.021
H -0.597 -2.212 -0.863 0.047 0.010 -0.041 -0.429 -0.535 0.415 0.021
H 1.744 -1.939 -1.650 0.043 0.049 -0.009 -1.119 0.280 0.075 0.018
H 1.431 -0.247 -1.921 0.024 -0.019 0.081 -0.575 0.319 -0.325 0.023
H -0.158 -2.610 -3.263 -0.016 0.004 -0.027 0.388 0.209 0.501 0.009
H -0.493 -0.837 -3.592 -0.057 0.013 -0.012 1.184 -1.539 1.553 0.053

Sum of the work: 2.290 eV. Energy above the relaxed shape: 2.264 eV

# O=C(/C=C/CCl)C[C@H]1CO1

19
positions, displacements, forces, work
O -0.974 1.349 2.308 0.000 0.000 0.000 -0.010 0.007 -0.006 0.000
C -0.372 0.922 1.341 0.000 0.000 0.000 0.014 -0.013 0.022 0.000
C 0.654 -0.125 1.519 0.000 0.000 0.000 0.002 -0.008 -0.006 0.000
C 1.260 -0.769 0.516 0.000 0.000 0.000 -0.013 0.004 0.007 0.000
C 2.250 -1.855 0.741 0.000 0.000 0.000 -0.001 -0.001 0.007 0.000
Cl 3.821 -1.405 0.005 0.000 0.000 0.000 0.005 -0.003 -0.002 0.000
C -0.699 1.442 -0.047 0.000 0.000 0.000 0.014 -0.007 -0.020 0.000
C -1.734 0.581 -0.721 0.000 0.000 0.000 -0.210 0.069 -0.008 0.000
C -1.812 0.496 -2.177 0.000 0.000 0.000 -3.489 -1.218 -1.453 0.000
O -1.251 -0.576 -1.409 0.000 0.000 0.000 -0.120 0.201 -0.349 0.000
H 0.869 -0.371 2.552 0.000 0.000 0.000 0.000 0.006 -0.002 0.000
H 1.023 -0.542 -0.515 0.000 0.000 0.000 0.002 -0.001 -0.006 0.000
H 1.945 -2.779 0.259 0.000 0.000 0.000 0.001 0.003 0.004 0.000
H 2.427 -2.030 1.798 0.000 0.000 0.000 -0.001 0.000 -0.008 0.000
H -1.105 2.444 0.087 0.000 0.000 0.000 -0.010 0.009 0.001 0.000
H 0.188 1.496 -0.677 0.000 0.000 0.000 0.003 0.007 0.002 0.000
H -2.638 0.405 -0.151 0.000 0.000 0.000 -0.016 -0.004 0.019 0.000
H -3.040 0.201 -2.796 -0.284 -0.068 -0.143 4.051 1.028 1.996 0.753
H -1.095 1.048 -2.773 0.000 0.000 0.000 -0.219 -0.078 -0.197 0.000

Sum of the work: 0.753 eV. Energy above the relaxed shape: 1.024 eV

# COC/C=C(/O)Cc1ccc(C#N)cc1

28
positions, displacements, forces, work
C -0.240 1.831 3.264 -0.083 -0.052 -0.058 4.925 4.074 -2.407 0.241
O 0.544 0.920 2.502 0.058 -0.028 0.016 -2.741 -0.683 0.027 0.070
C 1.422 1.579 1.706 -0.153 0.034 -0.088 6.269 -0.047 3.690 0.643
C 2.356 0.608 0.995 0.068 0.094 0.003 -5.306 2.347 -2.524 0.074
C 1.877 0.294 -0.220 -0.118 0.093 0.056 5.158 -2.812 0.763 0.414
O 2.521 -0.695 -0.953 -0.127 0.077 0.021 3.309 -3.592 0.701 0.341
C 0.946 0.833 -1.121 0.035 0.035 -0.004 -2.985 -1.509 -0.080 0.078
C -0.259 -0.195 -1.240 -0.033 -0.019 0.084 15.319 12.278 -20.806 1.243
C -0.776 -0.628 -0.375 0.169 0.021 -0.151 -17.341 -11.980 27.561 3.672
C -1.985 -1.506 -0.365 0.003 0.039 0.034 5.775 2.757 -6.858 0.054
C -2.230 -1.919 -1.672 0.095 0.057 0.013 -7.949 -4.595 5.837 0.471
C -3.547 -2.899 -1.701 -0.145 0.005 0.169 12.446 11.098 3.156 0.608
N -4.250 -3.623 -2.050 0.021 0.032 -0.031 -9.774 -9.610 -4.077 0.193
C -1.693 -1.560 -2.785 -0.081 -0.051 0.003 5.830 4.809 -2.169 0.362
C -0.584 -0.580 -2.482 -0.017 0.034 0.118 -2.494 -3.381 -6.592 0.425
H 0.456 2.277 3.996 -0.070 0.007 -0.086 -0.230 -0.148 0.195 0.001
H -0.936 1.337 3.746 0.045 -0.033 -0.064 -3.792 -2.202 1.906 0.110
H -0.516 2.785 2.664 0.035 0.059 -0.081 -0.335 -1.889 0.610 0.086
H 1.040 2.428 1.175 -0.161 0.068 0.010 -0.205 0.234 -0.489 -0.022
H 2.291 1.928 2.531 0.029 -0.062 0.009 -2.034 0.697 -1.713 0.059
H 2.970 -0.056 1.456 -0.099 -0.007 -0.036 1.817 -1.320 1.604 0.114
H 3.335 -1.381 -0.506 0.041 -0.190 -0.107 -3.865 3.612 -1.232 0.356
H 0.558 1.677 -0.695 0.023 -0.026 -0.051 -1.127 2.410 0.607 0.060
H 1.361 1.011 -2.065 0.026 -0.062 0.018 0.591 0.276 -1.262 0.012
H -0.730 -0.405 0.747 -0.058 -0.085 -0.025 1.339 0.447 -1.589 0.038
H -2.462 -1.842 0.417 0.082 0.072 -0.034 -2.233 -1.467 3.939 0.211
H -1.889 -1.798 -3.811 -0.013 0.051 -0.032 -0.294 -0.363 0.061 0.008
H -0.042 -0.377 -3.431 -0.034 -0.119 0.024 -0.074 0.557 1.142 0.018

Sum of the work: 9.941 eV. Energy above the relaxed shape: 9.183 eV

# O=N[C@H](Cc1ccncc1)B(O)O

22
positions, displacements, forces, work
O -1.417 3.211 -1.887 -0.115 0.022 0.110 2.356 -3.339 -1.083 0.232
N -0.691 2.159 -2.124 -0.029 -0.016 0.014 -2.175 3.848 1.388 -0.010
C -0.695 1.252 -0.980 0.078 0.036 0.036 -2.009 -1.780 -2.050 0.147
C 0.731 1.113 -0.394 0.085 -0.023 0.014 -1.620 1.249 -0.754 0.088
C 0.696 0.028 0.629 -0.036 -0.077 -0.052 -0.315 2.722 1.773 0.145
C 0.195 0.394 1.908 -0.074 0.021 -0.057 1.692 -6.163 2.150 0.189
C 0.300 -0.593 3.041 -0.036 0.030 0.111 3.313 -1.008 -10.452 0.655
N 0.950 -1.838 2.644 0.125 0.008 -0.062 -3.882 3.940 7.830 0.470
C 1.265 -2.014 1.463 -0.003 0.080 -0.009 1.538 -5.982 -1.796 0.234
C 1.200 -1.208 0.430 -0.044 -0.043 -0.009 1.318 2.307 -5.853 0.052
B -1.303 -0.129 -1.713 -0.093 0.057 -0.079 1.546 -3.464 0.434 0.188
O -0.793 -0.571 -3.006 0.013 0.002 -0.132 -1.928 0.775 3.239 0.226
O -1.953 -1.102 -0.864 0.028 -0.099 0.017 1.298 3.979 -1.049 0.188
H -1.502 1.536 -0.304 -0.017 -0.059 -0.022 0.533 0.404 0.532 0.022
H 1.396 0.859 -1.230 0.036 -0.044 -0.031 0.110 0.387 0.373 0.012
H 0.811 2.203 -0.040 -0.094 0.083 -0.028 0.979 -1.813 0.021 0.122
H -0.096 1.327 2.109 0.040 -0.016 -0.107 -1.346 3.461 0.580 0.086
H 0.042 -0.338 3.949 0.062 0.093 0.015 -1.115 0.577 4.629 -0.027
H 1.528 -3.083 1.314 -0.138 0.003 0.013 0.530 0.716 -0.393 0.038
H 1.687 -1.400 -0.627 0.065 0.034 -0.088 -1.159 -0.121 2.345 0.143
H -0.359 0.212 -3.308 -0.029 0.093 0.031 0.614 0.694 -0.917 -0.009
H -2.154 -1.896 -1.308 0.018 -0.061 0.014 -0.277 -1.388 -0.951 -0.033

Sum of the work: 3.156 eV. Energy above the relaxed shape: 3.223 eV